Geometry (computed, gas phase, Å, at the energy minimum)

39
C15H22O2
C -0.3327 -0.0067 0.3109
H 2.6535 -2.8250 4.4108
H -1.8665 3.8041 -3.1869
H 1.2708 -4.8145 3.9057
H 1.0065 1.6229 0.7964
C 1.2214 -1.4382 3.6136
H 0.5338 3.3222 -2.7190
H -0.3613 2.0554 -0.2286
H -0.8210 4.4575 -4.4542
C 0.3907 1.2866 -0.0392
C -1.1832 3.5404 -3.9917
O -0.5578 1.5669 -2.8513
H 1.7863 2.0106 -1.5270
H -1.6731 -1.4103 -0.5871
H -0.9356 -4.5335 2.8205
C -0.7938 -2.3975 2.7261
H -1.2837 0.4137 3.4077
H -1.7529 -2.2686 2.2427
C -0.5387 0.1067 2.6735
H 1.0824 0.4246 -3.3233
H -0.9559 -0.9478 -2.9525
O -1.2003 0.1596 1.4269
H 1.8327 -0.5693 3.8237
H -1.7326 2.9664 -4.7347
C -0.3304 -3.6669 3.0469
H 0.4099 -0.7822 0.5446
C -0.0203 -1.2714 3.0084
C -1.1806 -0.4750 -0.8549
C 0.4227 0.6136 -2.4664
C 1.2576 1.0898 -1.2796
H -1.9569 0.2692 -1.0385
C -0.0290 2.7322 -3.4496
C -0.3301 -0.6575 -2.1090
H 2.0245 0.3350 -1.0834
H 0.2851 0.8264 2.7193
H 0.3989 -1.4563 -1.9491
C 1.6858 -2.7089 3.9430
C 0.9106 -3.8260 3.6583
H 0.6632 2.4517 -4.2529

Structure: CCO[C@H]1CC[C@@H](OCc2ccccc2)CC1

26
C10H14O2
O -1.3638 -3.5291 0.9971
H 0.7439 -2.6152 -0.0292
C -0.2169 3.9396 2.2145
H 0.7720 4.3874 2.1138
H 0.9977 -0.7251 -3.2654
C -0.0372 -1.8564 -0.1284
C -0.0307 -2.5859 -2.6097
C -0.3845 2.8197 1.2207
C 0.9714 -1.4707 -2.4857
H 0.4565 -0.9173 1.8027
C -0.2257 -1.5074 -1.5820
C 0.2942 -0.6823 0.7548
H -0.6791 -2.5898 -3.4717
H 0.7776 1.3854 2.3003
O -1.2959 2.7965 0.4251
H 1.6202 2.1977 1.0033
C 0.3675 0.5855 0.3518
H -0.9835 4.6912 2.0564
H 1.9290 -1.7020 -2.0428
C 0.6681 1.7247 1.2679
H 0.1993 0.8350 -0.6876
C -1.3126 -2.4833 0.3985
H 0.2584 -3.5632 -2.2513
H -2.2292 -1.8951 0.2029
H -1.0064 -0.7852 -1.7846
H -0.2902 3.5455 3.2285

Structure: CC(=O)C/C=C/[C@@H](C=O)C1CC1

26
C10H14O2
C 1.1319 -1.1030 -1.4459
C -1.1610 -0.3307 -0.7905
C 0.1738 1.3503 0.3996
C 3.4405 -0.0255 -1.7128
C 2.0062 -0.0803 -2.1613
C -2.6502 -0.4695 2.2207
H -2.5702 1.3372 0.9551
H 1.3899 -1.0827 -0.3868
C -0.7516 0.1670 0.5786
H -2.3541 1.3660 3.4430
H -0.3031 2.2646 0.0027
H -0.7180 -1.1670 -2.6444
H 3.8597 -1.0284 -1.6324
C -1.9463 0.5745 1.4047
H -0.8818 0.3015 3.3266
C -1.8303 0.5943 2.9009
H -3.7239 -0.4115 2.3062
C -0.3281 -0.8833 -1.6760
H -2.2478 -1.4713 2.1907
H 3.4659 0.4241 -0.7190
O 1.3577 1.3303 0.6417
H -0.1865 -0.5994 1.1145
H 1.4366 -2.0844 -1.8223
H -2.1996 -0.1889 -1.0640
H 4.0243 0.5757 -2.4023
O 1.5661 0.6404 -3.0276

Structure: CC(=O)C/C=C\[C@@H](C=O)C1CC1